## Calculated geometry and vibrations of N#Cc1ccc(C[C@H](N=O)[C@H]2CO2)cc1, C11H10N2O2 (gas phase, Å, at the energy minimum)

25
C11H10N2O2
N 4.015 3.783 0.669
C 3.052 3.141 0.624
C 1.859 2.346 0.566
C 1.361 1.751 1.726
C 0.207 0.984 1.663
C -0.462 0.799 0.452
C -1.690 -0.067 0.377
C -1.359 -1.552 0.171
N -0.768 -2.060 1.444
O 0.288 -2.630 1.303
C -0.513 -1.806 -1.040
C -0.812 -2.898 -1.960
O -1.198 -1.553 -2.272
C 0.047 1.400 -0.701
C 1.199 2.170 -0.651
H 1.877 1.894 2.664
H -0.177 0.521 2.562
H -2.314 0.244 -0.459
H -2.276 0.029 1.291
H -2.306 -2.093 0.086
H 0.501 -1.428 -1.006
H -1.635 -3.566 -1.739
H -0.023 -3.299 -2.580
H -0.462 1.255 -1.645
H 1.590 2.635 -1.544

Vibrational wavenumbers, cm⁻¹: 33, 41, 46, 74, 93, 133, 150, 189, 245, 259, 300, 346, 408, 415, 426, 448, 548, 549, 621, 654, 676, 692, 756, 800, 835, 859, 867, 870, 878, 937, 974, 980, 995, 1036, 1043, 1098, 1127, 1157, 1165, 1177, 1201, 1214, 1219, 1230, 1244, 1288, 1297, 1324, 1354, 1367, 1446, 1467, 1485, 1536, 1549, 1590, 1612, 1661, 2281, 3046, 3065, 3118, 3118, 3162, 3183, 3185, 3210, 3211, 3216
Zero-point energy: 119.8 kcal/mol
Entropy at 298.15 K (vibrations below 60 cm^-1 counted as 60): 491.6 J/(mol K)
Rotational constants (GHz): 1.190, 0.335, 0.306